Conformers (computed, gas phase, atoms numbered as in the SMILES, hydrogens last, ±0.4 kJ/mol)

C[S@](=O)[C@](N)(O)Cc1ccc(F)cc1:

conformer	shape	energy above the lowest (kJ/mol)
1	C1-S2-C4-N5 -176°; S2-C4-N5-H18 -177°; S2-C4-O6-H20 43°; S2-C4-C7-C8 -168°; C4-C7-C8-C9 98°; hydrogen bond O6-H···O3 2.12 Å	0.00
2	C1-S2-C4-N5 -176°; S2-C4-N5-H18 -54°; S2-C4-O6-H20 41°; S2-C4-C7-C8 -42°; C4-C7-C8-C9 -51°; hydrogen bond O6-H···O3 2.05 Å	3.88
3	C1-S2-C4-N5 68°; S2-C4-N5-H18 33°; S2-C4-O6-H20 96°; S2-C4-C7-C8 -170°; C4-C7-C8-C9 -79°; hydrogen bond N5-H···O3 2.17 Å	5.25
4	C1-S2-C4-N5 -79°; S2-C4-N5-H18 173°; S2-C4-O6-H20 -44°; S2-C4-C7-C8 177°; C4-C7-C8-C9 -81°; hydrogen bond O6-H···O3 2.15 Å	5.43
5	C1-S2-C4-N5 172°; S2-C4-N5-H18 -173°; S2-C4-O6-H20 48°; S2-C4-C7-C8 63°; C4-C7-C8-C9 66°; hydrogen bond O6-H···O3 2.29 Å	7.90

CS(=O)(=O)c1conc1C#N:

conformer	shape	energy above the lowest (kJ/mol)
1	C1-S2-C5-C6 -118°	0.00
2	C1-S2-C5-C6 1°	19.56

C=C(C)c1ncccc1-c1ccc(N)cc1:

conformer	shape	energy above the lowest (kJ/mol)
1	C1-C2-C4-N5 -134°; C8-C9-C10-C11 52°; C12-C13-N14-H27 156°	0.00
2	C1-C2-C4-N5 -135°; C8-C9-C10-C11 -125°; C12-C13-N14-H27 157°	0.19
3	C1-C2-C4-N5 130°; C8-C9-C10-C11 -51°; C12-C13-N14-H27 156°	0.21
4	C1-C2-C4-N5 55°; C8-C9-C10-C11 -128°; C12-C13-N14-H27 -158°	2.09

O=C(O)[C@]1(CO)CCCNCC1:

conformer	shape	energy above the lowest (kJ/mol)
1	O1-C2-O3-H13 176°; O1-C2-C4-C5 15°; C2-C4-C5-O6 62°; C4-C5-O6-H16 -73°; hydrogen bond O3-H···N10 1.72 Å; hydrogen bond O6-H···O1 2.23 Å	0.00
2	O1-C2-O3-H13 -176°; O1-C2-C4-C5 4°; C2-C4-C5-O6 60°; C4-C5-O6-H16 -68°; hydrogen bond O3-H···N10 1.67 Å; hydrogen bond O6-H···O1 2.04 Å	1.05
3	O1-C2-O3-H13 0°; O1-C2-C4-C5 5°; C2-C4-C5-O6 -61°; C4-C5-O6-H16 67°; hydrogen bond O6-H···O1 2.08 Å	16.55
4	O1-C2-O3-H13 -4°; O1-C2-C4-C5 -84°; C2-C4-C5-O6 -70°; C4-C5-O6-H16 54°	21.70
5	O1-C2-O3-H13 0°; O1-C2-C4-C5 -116°; C2-C4-C5-O6 -69°; C4-C5-O6-H16 53°	22.82

C(=C\C1CCC1)/c1ccccc1:

conformer	shape	energy above the lowest (kJ/mol)
1	C1-C2-C3-C4 127°; C2-C1-C7-C8 165°	0.00
2	C1-C2-C3-C4 -117°; C2-C1-C7-C8 10°	1.82
3	C1-C2-C3-C4 -130°; C2-C1-C7-C8 6°	4.28
4	C1-C2-C3-C4 -4°; C2-C1-C7-C8 18°	6.74
5	C1-C2-C3-C4 114°; C2-C1-C7-C8 21°	6.94

CCO/C=C/[C@H]1C[C@H](Nc2ncsn2)CN1:

conformer	shape	energy above the lowest (kJ/mol)
1	C1-C2-O3-C4 179°; C2-O3-C4-C5 0°; C4-C5-C6-C7 122°; C7-C8-N9-C10 -47°; C8-N9-C10-N11 -17°	0.00
2	C1-C2-O3-C4 -81°; C2-O3-C4-C5 0°; C4-C5-C6-C7 132°; C7-C8-N9-C10 74°; C8-N9-C10-N11 -168°	2.83
3	C1-C2-O3-C4 179°; C2-O3-C4-C5 -1°; C4-C5-C6-C7 -113°; C7-C8-N9-C10 169°; C8-N9-C10-N11 -167°	3.54
4	C1-C2-O3-C4 179°; C2-O3-C4-C5 0°; C4-C5-C6-C7 -103°; C7-C8-N9-C10 -179°; C8-N9-C10-N11 -24°	3.83
5	C1-C2-O3-C4 180°; C2-O3-C4-C5 0°; C4-C5-C6-C7 127°; C7-C8-N9-C10 -63°; C8-N9-C10-N11 17°	6.62